Computed tautomers (gas phase, 298.15 K, ±1.5 kJ/mol)

tautomer A,tautomer B,ΔH (A to B) (kJ/mol),ΔG (A to B) (kJ/mol),B at equilibrium (%)
C[Si](C)(C)NC(N)=O,C[Si](C)(C)N=C(N)O,66.9,68.4,<1
C[Si](C)(C)NC(N)=O,C[Si](C)(C)NC(=N)O,67.7,67.8,<1